## Computed isomers of C15H24NO3PS (isolated molecules, 298.15 K, ±1.3 kJ/mol)

| isomer | enthalpy above the lowest of these (kJ/mol) |
| --- | --- |
| CO[C@@H]1CCCC[C@@H]1[P@](C)CS(=O)(=O)Nc1ccccc1 | 0 |
| CO[C@@H]1CCCC[C@@H]1[P@@](C)CS(=O)(=O)Nc1ccccc1 | 5 |
| CO[C@@H]1CCCC[C@H]1[P@@](C)CS(=O)(=O)Nc1ccccc1 | 7 |
| CO[C@@H]1CCCC[C@H]1[P@](C)CS(=O)(=O)Nc1ccccc1 | 21 |